Effects of one substituent, computed (gas phase, 298.15 K, machine-learned potential, ±0.02 eV)

Bond dissociation enthalpy

substituent: molecule; product; bond dissociation enthalpy (eV)
aminomethyl: C#CCC(O)CCN; C#C[CH]C(O)CCN + [H]; 3.879
nitro: C#CCC(O)C[N+](=O)[O-]; C#C[CH]C(O)C[N+](=O)[O-] + [H]; 3.931
amino: C#CCC(O)CN; C#C[CH]C(O)CN + [H]; 3.902
phosphono: C#CCC(O)CP(=O)(O)O; C#C[CH]C(O)CP(=O)(O)O + [H]; 3.986
phenyl: C#CCC(O)Cc1ccccc1; C#C[CH]C(O)Cc1ccccc1 + [H]; 3.925
cyano: C#CCC(O)CC#N; C#C[CH]C(O)CC#N + [H]; 3.951
acetoxy: C#CCC(O)COC(C)=O; C#C[CH]C(O)COC(C)=O + [H]; 3.928
nitrosooxy: C#CCC(O)CON=O; C#C[CH]C(O)CON=O + [H]; 3.919

fluoro: Fc1cccc(CCCl)c1; Fc1c[c]cc(CCCl)c1 + [H]; 4.903
vinyl: C=Cc1cccc(CCCl)c1; C=Cc1c[c]cc(CCCl)c1 + [H]; 4.885
acetyl: CC(=O)c1cccc(CCCl)c1; CC(=O)c1c[c]cc(CCCl)c1 + [H]; 4.897
nitro: O=[N+]([O-])c1cccc(CCCl)c1; O=[N+]([O-])c1c[c]cc(CCCl)c1 + [H]; 4.923
dimethylamino: CN(C)c1cccc(CCCl)c1; CN(C)c1c[c]cc(CCCl)c1 + [H]; 4.867
methoxycarbonyl: COC(=O)c1cccc(CCCl)c1; COC(=O)c1c[c]cc(CCCl)c1 + [H]; 4.899
methylsulfonyl: CS(=O)(=O)c1cccc(CCCl)c1; CS(=O)(=O)c1c[c]cc(CCCl)c1 + [H]; 4.907
ethynyl: C#Cc1cccc(CCCl)c1; C#Cc1c[c]cc(CCCl)c1 + [H]; 4.899

Proton affinity

substituent: molecule; product; proton affinity (eV)
amino: Nc1cnc(F)nc1; Nc1cnc(F)[nH+]c1; 9.084
acetamido: CC(=O)Nc1cnc(F)nc1; CC(=O)Nc1cnc(F)[nH+]c1; 9.110
ethynyl: C#Cc1cnc(F)nc1; C#Cc1cnc(F)[nH+]c1; 8.742
dimethylamino: CN(C)c1cnc(F)nc1; CN(C)c1cnc(F)[nH+]c1; 9.310
carbamoyl: NC(=O)c1cnc(F)nc1; NC(=O)c1cnc(F)[nH+]c1; 8.753
phenyl: Fc1ncc(-c2ccccc2)cn1; Fc1ncc(-c2ccccc2)c[nH+]1; 9.036
acetoxy: CC(=O)Oc1cnc(F)nc1; CC(=O)Oc1cnc(F)[nH+]c1; 8.917
cyclopropyl: Fc1ncc(C2CC2)cn1; Fc1ncc(C2CC2)c[nH+]1; 9.065